**Conformers, computed (isolated molecules, atoms numbered as in the SMILES, hydrogens last, ±0.1 kcal/mol)**

NN[C@H]1CN[C@@](Cl)(CC(=O)c2nccn2C=O)NC1:

conformer	shape	ΔE (kcal/mol)
1	H20-N1-N2-C3 -156°; N1-N2-C3-C4 75°; N5-C6-C8-C9 -51°; C6-C8-C9-O10 -97°; C8-C9-C11-N12 14°; N2 on C3 axial; Cl7 on C6 axial; C8 on C6 equatorial	0.00
2	H20-N1-N2-C3 -33°; N1-N2-C3-C4 59°; N5-C6-C8-C9 60°; C6-C8-C9-O10 81°; C8-C9-C11-N12 1°	3.14

NN[C@H]1CN[C@](Cl)(CC(=O)c2nccn2C=O)NC1:

conformer	shape	ΔE (kcal/mol)
1	H20-N1-N2-C3 -149°; N1-N2-C3-C4 177°; N5-C6-C8-C9 -71°; C6-C8-C9-O10 92°; C8-C9-C11-N12 -5°; N2 on C3 equatorial; Cl7 on C6 axial; C8 on C6 equatorial	0.00
2	H20-N1-N2-C3 88°; N1-N2-C3-C4 168°; N5-C6-C8-C9 95°; C6-C8-C9-O10 122°; C8-C9-C11-N12 -13°; N2 on C3 equatorial; Cl7 on C6 axial; C8 on C6 equatorial; hydrogen bond N5-H···N12 2.05 Å	5.30
3	H20-N1-N2-C3 150°; N1-N2-C3-C4 -67°; N5-C6-C8-C9 173°; C6-C8-C9-O10 29°; C8-C9-C11-N12 -4°; N2 on C3 equatorial; Cl7 on C6 axial; C8 on C6 equatorial; hydrogen bond N18-H···O10 2.09 Å	5.45

O[C@@H](Br)CCc1ccncc1:

conformer	shape	ΔE (kcal/mol)
1	H12-O1-C2-Br3 63°; O1-C2-C4-C5 177°; C2-C4-C5-C6 -58°; C4-C5-C6-C7 106°	0.00
2	H12-O1-C2-Br3 62°; O1-C2-C4-C5 -55°; C2-C4-C5-C6 -179°; C4-C5-C6-C7 90°	0.68
3	H12-O1-C2-Br3 -74°; O1-C2-C4-C5 -69°; C2-C4-C5-C6 61°; C4-C5-C6-C7 73°	0.74
4	H12-O1-C2-Br3 -74°; O1-C2-C4-C5 55°; C2-C4-C5-C6 -82°; C4-C5-C6-C7 113°	2.28
5	H12-O1-C2-Br3 60°; O1-C2-C4-C5 -41°; C2-C4-C5-C6 -67°; C4-C5-C6-C7 -71°	2.81

C=C(/C=C/[Si](C)(C)C)[N+](=O)[O-]:

conformer	shape	ΔE (kcal/mol)
1	C1-C2-C3-C4 -31°; C3-C4-Si5-C6 1°; C1-C2-N9-O10 -176°	0.00
2	C1-C2-C3-C4 -174°; C3-C4-Si5-C6 120°; C1-C2-N9-O10 41°	0.71

NN([C@@H]1NCNC[C@@H]1C(F)(F)F)C(F)(F)F:

conformer	shape	ΔE (kcal/mol)
1	H17-N1-N2-C3 145°; N1-N2-C3-N4 57°; C7-C8-C9-F10 66°; N1-N2-C13-F14 -64°; N2 on C3 axial; C9 on C8 equatorial	0.00
2	H17-N1-N2-C3 -138°; N1-N2-C3-N4 54°; C7-C8-C9-F10 169°; N1-N2-C13-F14 -177°; N2 on C3 equatorial; C9 on C8 axial	0.87
3	H17-N1-N2-C3 -150°; N1-N2-C3-N4 -170°; C7-C8-C9-F10 -72°; N1-N2-C13-F14 -164°; N2 on C3 equatorial; C9 on C8 axial	1.10
4	H17-N1-N2-C3 -37°; N1-N2-C3-N4 54°; C7-C8-C9-F10 64°; N1-N2-C13-F14 175°; N2 on C3 axial; C9 on C8 equatorial	3.18
5	H17-N1-N2-C3 165°; N1-N2-C3-N4 51°; C7-C8-C9-F10 -176°; N1-N2-C13-F14 54°	7.41

NN([C@@H]1NCNC[C@H]1C(F)(F)F)C(F)(F)F:

conformer	shape	ΔE (kcal/mol)
1	H17-N1-N2-C3 143°; N1-N2-C3-N4 56°; C7-C8-C9-F10 -163°; N1-N2-C13-F14 -57°; N2 on C3 equatorial; C9 on C8 equatorial	0.00
2	H17-N1-N2-C3 158°; N1-N2-C3-N4 51°; C7-C8-C9-F10 76°; N1-N2-C13-F14 -61°	4.91
3	H17-N1-N2-C3 -81°; N1-N2-C3-N4 54°; C7-C8-C9-F10 76°; N1-N2-C13-F14 56°	5.41
4	H17-N1-N2-C3 -50°; N1-N2-C3-N4 -134°; C7-C8-C9-F10 -53°; N1-N2-C13-F14 61°; N2 on C3 equatorial; C9 on C8 equatorial	7.32